## Conformers (calculated, gas phase, atoms numbered as in the SMILES, hydrogens last, ±0.1 kcal/mol)

### CO/C(CN(C)C)=N/Cc1cccs1

| conformer | shape | ΔE (kcal/mol) |
| --- | --- | --- |
| 1 | C1-O2-C3-C4 179°; O2-C3-C4-N5 126°; C3-C4-N5-C6 175°; C3-N8-C9-C10 104°; N8-C9-C10-C11 36° | 0.00 |
| 2 | C1-O2-C3-C4 179°; O2-C3-C4-N5 116°; C3-C4-N5-C6 -66°; C3-N8-C9-C10 -74°; N8-C9-C10-C11 -34° | 0.09 |
| 3 | C1-O2-C3-C4 180°; O2-C3-C4-N5 -110°; C3-C4-N5-C6 -172°; C3-N8-C9-C10 83°; N8-C9-C10-C11 16° | 0.10 |
| 4 | C1-O2-C3-C4 -179°; O2-C3-C4-N5 -118°; C3-C4-N5-C6 63°; C3-N8-C9-C10 153°; N8-C9-C10-C11 10° | 0.57 |

### CO/C(CN(C)C)=N\Cc1cccs1

| conformer | shape | ΔE (kcal/mol) |
| --- | --- | --- |
| 1 | C1-O2-C3-C4 -16°; O2-C3-C4-N5 -65°; C3-C4-N5-C6 175°; C3-N8-C9-C10 85°; N8-C9-C10-C11 -104° | 0.00 |
| 2 | C1-O2-C3-C4 14°; O2-C3-C4-N5 66°; C3-C4-N5-C6 -174°; C3-N8-C9-C10 -83°; N8-C9-C10-C11 113° | 0.02 |
| 3 | C1-O2-C3-C4 -10°; O2-C3-C4-N5 -67°; C3-C4-N5-C6 -68°; C3-N8-C9-C10 -180°; N8-C9-C10-C11 -2° | 0.56 |
| 4 | C1-O2-C3-C4 -15°; O2-C3-C4-N5 -64°; C3-C4-N5-C6 172°; C3-N8-C9-C10 -80°; N8-C9-C10-C11 116° | 0.71 |

### CO/C(CN(C)C)=N\Cc1ccncc1

| conformer | shape | ΔE (kcal/mol) |
| --- | --- | --- |
| 1 | C1-O2-C3-C4 -12°; O2-C3-C4-N5 -66°; C3-C4-N5-C6 171°; C3-N8-C9-C10 -178°; N8-C9-C10-C11 14° | 0.00 |
| 2 | C1-O2-C3-C4 14°; O2-C3-C4-N5 64°; C3-C4-N5-C6 64°; C3-N8-C9-C10 -82°; N8-C9-C10-C11 -61° | 0.17 |
| 3 | C1-O2-C3-C4 17°; O2-C3-C4-N5 63°; C3-C4-N5-C6 62°; C3-N8-C9-C10 -84°; N8-C9-C10-C11 -51° | 0.25 |
| 4 | C1-O2-C3-C4 -13°; O2-C3-C4-N5 -66°; C3-C4-N5-C6 -68°; C3-N8-C9-C10 -80°; N8-C9-C10-C11 -60° | 0.72 |

### CO/C(CN)=N\CC(C)(C)C

| conformer | shape | ΔE (kcal/mol) |
| --- | --- | --- |
| 1 | C1-O2-C3-C4 0°; O2-C3-C4-N5 180°; C3-C4-N5-H17 -56°; C3-N6-C7-C8 -180°; N6-C7-C8-C9 60° | 0.00 |
| 2 | C1-O2-C3-C4 6°; O2-C3-C4-N5 73°; C3-C4-N5-H17 180°; C3-N6-C7-C8 -177°; N6-C7-C8-C9 180° | 0.56 |
| 3 | C1-O2-C3-C4 1°; O2-C3-C4-N5 179°; C3-C4-N5-H17 55°; C3-N6-C7-C8 -112°; N6-C7-C8-C9 -58° | 0.74 |
| 4 | C1-O2-C3-C4 -9°; O2-C3-C4-N5 -71°; C3-C4-N5-H17 -63°; C3-N6-C7-C8 -115°; N6-C7-C8-C9 63° | 1.36 |

### CO/C(CN)=N/CC(F)F

| conformer | shape | ΔE (kcal/mol) |
| --- | --- | --- |
| 1 | C1-O2-C3-C4 -179°; O2-C3-C4-N5 107°; C3-C4-N5-H16 178°; C3-N6-C7-C8 -106°; N6-C7-C8-F9 69° | 0.00 |
| 2 | C1-O2-C3-C4 -179°; O2-C3-C4-N5 -3°; C3-C4-N5-H16 -57°; C3-N6-C7-C8 157°; N6-C7-C8-F9 173° | 0.13 |
| 3 | C1-O2-C3-C4 179°; O2-C3-C4-N5 -112°; C3-C4-N5-H16 69°; C3-N6-C7-C8 -105°; N6-C7-C8-F9 179° | 0.76 |
| 4 | C1-O2-C3-C4 177°; O2-C3-C4-N5 -99°; C3-C4-N5-H16 173°; C3-N6-C7-C8 115°; N6-C7-C8-F9 172° | 1.28 |
| 5 | C1-O2-C3-C4 -179°; O2-C3-C4-N5 -12°; C3-C4-N5-H16 -61°; C3-N6-C7-C8 -103°; N6-C7-C8-F9 178° | 1.99 |

### CO/C(CN)=N\CCC(C)=O

| conformer | shape | ΔE (kcal/mol) |
| --- | --- | --- |
| 1 | C1-O2-C3-C4 -25°; O2-C3-C4-N5 -178°; C3-C4-N5-H17 52°; C3-N6-C7-C8 -86°; N6-C7-C8-C9 69° | 0.00 |
| 2 | C1-O2-C3-C4 -2°; O2-C3-C4-N5 178°; C3-C4-N5-H17 53°; C3-N6-C7-C8 -179°; N6-C7-C8-C9 62° | 0.83 |
| 3 | C1-O2-C3-C4 -1°; O2-C3-C4-N5 176°; C3-C4-N5-H17 -64°; C3-N6-C7-C8 -84°; N6-C7-C8-C9 -51° | 1.00 |
| 4 | C1-O2-C3-C4 -12°; O2-C3-C4-N5 180°; C3-C4-N5-H17 -60°; C3-N6-C7-C8 85°; N6-C7-C8-C9 175° | 1.54 |
| 5 | C1-O2-C3-C4 -8°; O2-C3-C4-N5 -71°; C3-C4-N5-H17 179°; C3-N6-C7-C8 -81°; N6-C7-C8-C9 -51° | 1.56 |